Calculated tautomeric equilibria (gas phase, 298.15 K, ±1.9 kJ/mol)

| tautomer A | tautomer B | ΔH (A to B) (kJ/mol) | ΔG (A to B) (kJ/mol) | B at equilibrium (%) |
| --- | --- | --- | --- | --- |
| OC=C(Br)Cc1ccc(C(F)(F)F)cc1 | O=CC(Br)Cc1ccc(C(F)(F)F)cc1 | -20 | -22 | >99 |
| O=CC(=CO)Cc1ccc([N+](=O)[O-])cc1 | O=CC(C=O)Cc1ccc([N+](=O)[O-])cc1 | 18 | 13 | <1 |
| O=C(O)C(=CO)CB(O)O | O=CC(CB(O)O)C(=O)O | 11 | 6 | 7 |
| O=CC(CB(O)O)=C(O)O | O=CC(CB(O)O)C(=O)O | -22 | -27 | >99 |
| OC=C(C=C(O)O)C1CO1 | O=CC(CC(=O)O)C1CO1 | -100 | -104 | >99 |
| O=C(O)CC(=CO)C1CO1 | O=CC(CC(=O)O)C1CO1 | -17 | -19 | >99 |
| O=CC(C=C(O)O)C1CO1 | O=CC(CC(=O)O)C1CO1 | -90 | -93 | >99 |
| OC=C(CC1CC1)OC(F)(F)F | O=CC(CC1CC1)OC(F)(F)F | -27 | -29 | >99 |
| O=CC(CC1CO1)=C(O)O | O=CC(CC1CO1)C(=O)O | -16 | -18 | >99 |
| O=C(O)C(=CO)CC1CO1 | O=CC(CC1CO1)C(=O)O | 13 | 13 | <1 |
| O=CC(CC=C(O)O)c1cccs1 | O=CC(CCC(=O)O)c1cccs1 | -93 | -97 | >99 |
| OC=C(CC=C(O)O)c1cccs1 | O=CC(CCC(=O)O)c1cccs1 | -125 | -126 | >99 |
| O=C(O)CCC(=CO)c1cccs1 | O=CC(CCC(=O)O)c1cccs1 | -8 | -12 | >99 |
| O=CC(CCCl)=C(O)O | O=CC(CCCl)C(=O)O | -18 | -23 | >99 |
| O=C(O)C(=CO)CCCl | O=CC(CCCl)C(=O)O | 14 | 9 | 2 |
| OC=C(CCF)C1CCC1 | O=CC(CCF)C1CCC1 | -39 | -40 | >99 |
| OC=C(CCO)COC(F)(F)F | O=CC(CCO)COC(F)(F)F | -10 | -10 | 98 |
| OC=C(CCO)Cc1ccc(F)cc1 | O=CC(CCO)Cc1ccc(F)cc1 | -17 | -17 | >99 |
| OC=C(CCc1ccccc1)c1ccc(Cl)cc1 | O=CC(CCc1ccccc1)c1ccc(Cl)cc1 | -20 | -22 | >99 |